Acidities, calculated (isolated molecules, 298.15 K, ±2 kJ/mol):

NC(=O)C1CCCC(C(N)=O)C1

ion formed,atom,deprotonation enthalpy (kJ/mol)
[NH-]C(=O)C1CCCC(C(N)=O)C1,N,1480
NC(=O)[C-]1CCCC(C(N)=O)C1,C,1500

NC(=O)C1CCCC(C=O)C1

ion formed,atom,deprotonation enthalpy (kJ/mol)
NC(=O)C1CCC[C-](C=O)C1,C,1468
[NH-]C(=O)C1CCCC(C=O)C1,N,1478
NC(=O)[C-]1CCCC(C=O)C1,C,1547

NC(=O)C1CCCC(CO)C1

ion formed,atom,deprotonation enthalpy (kJ/mol)
[NH-]C(=O)C1CCCC(CO)C1,N,1491
NC(=O)C1CCCC(C[O-])C1,O,1525
NC(=O)[C-]1CCCC(CO)C1,C,1557

NC(=O)C1CCCC(F)C1

ion formed,atom,deprotonation enthalpy (kJ/mol)
[NH-]C(=O)C1CCCC(F)C1,N,1490
NC(=O)[C-]1CCCC(F)C1,C,1562